# Reaction energies, computed (gas phase, 298.15 K, ±1 kcal/mol)

| reaction | ΔH (kcal/mol) | Gibbs energy of reaction (kcal/mol) |
| --- | --- | --- |
| C#Cc1cc2c(cc1CNC(C)=O)OCN2 + O[N+](=O)[O-] → C#Cc1cc2c(c([N+](=O)[O-])c1CNC(C)=O)OCN2 + O | -23.1 | -21.4 |
| C#Cc1cc2c(cc1CNC(C)=O)OCN2 + C → C#C + CC(=O)NCc1cc2c(cc1C)NCO2 | 10.3 | 10.1 |
| C#Cc1cc2c(cc1CNC(C)=O)OCN2 + O → C#Cc1cc2c(cc1CN)OCN2 + CC(=O)O | 6.4 | 4.8 |
| C#Cc1cc2c(cc1CNC(C)=O)OCN2 + [H][H] → C=Cc1cc2c(cc1CNC(C)=O)OCN2 | -38.9 | -29.8 |
| C#Cc1cc2c(cc1CNC(C)=O)OCN2 + ClCl → C#Cc1cc2c(c(Cl)c1CNC(C)=O)OCN2 + Cl | -25.3 | -24.8 |
| C#Cc1cc2c(cc1CNC(C)=O)OCN2 + ClCl → C#Cc1c(CNC(C)=O)cc2c(c1Cl)NCO2 + Cl | -27.9 | -27.5 |
| C#Cc1cc2c(cc1CNC(C)=O)OCN2 + ClCl → C#Cc1cc2c(cc1CNC(C)=O)OC(Cl)N2 + Cl | -35.7 | -35.1 |
| C#Cc1cc2c(cc1CNC(C)=O)OCN2 + ClCl → C#Cc1cc2c(cc1CNC(=O)CCl)OCN2 + Cl | -27.0 | -25.5 |
| C#Cc1cc2cc(CCl)ccc2cc1Cn1cncn1 + C → C#C + Cc1cc2cc(CCl)ccc2cc1Cn1cncn1 | 8.1 | 8.1 |
| C#Cc1cc2cc(CCl)ccc2cc1Cn1cncn1 + ClCl → C#Cc1cc2cc(C(Cl)Cl)ccc2cc1Cn1cncn1 + Cl | -26.0 | -24.8 |
| C#Cc1cc2cc(CCl)ccc2cc1Cn1cncn1 + [H][H] → C=Cc1cc2cc(CCl)ccc2cc1Cn1cncn1 | -39.6 | -30.4 |
| C#Cc1cc2cc(CCl)ccc2cc1Cn1cncn1 + O[N+](=O)[O-] → C#Cc1cc2cc(CCl)ccc2cc1Cn1cnc([N+](=O)[O-])n1 + O | -22.9 | -20.8 |
| C#Cc1cc2cc(CCl)ccc2cc1Cn1cncn1 + ClCl → C#Cc1cc2cc(CCl)ccc2cc1C(Cl)n1cncn1 + Cl | -26.3 | -25.3 |
| C#Cc1cc2cc(CCl)ccc2cc1Cn1cncn1 + O[N+](=O)[O-] → C#Cc1cc2c([N+](=O)[O-])c(CCl)ccc2cc1Cn1cncn1 + O | -23.8 | -22.2 |
| C#Cc1cc2cc(CCl)ccc2cc1Cn1cncn1 + O → C#Cc1cc2cc(CO)ccc2cc1Cn1cncn1 + Cl | 5.7 | 6.3 |
| C#Cc1cc2cc(CCl)ccc2cc1Cn1cncn1 + C → C#Cc1cc2cc(C)ccc2cc1Cn1cncn1 + CCl | 2.7 | 0.9 |
| C#Cc1cc2ccccc2c2[nH]ncc12 + [H][H] → C=Cc1cc2ccccc2c2[nH]ncc12 | -40.6 | -31.7 |
| C#Cc1cc2ccccc2c2[nH]ncc12 + O[N+](=O)[O-] → C#Cc1cc2cc([N+](=O)[O-])ccc2c2[nH]ncc12 + O | -30.0 | -28.6 |
| C#Cc1cc2ccccc2c2[nH]ncc12 + ClCl → C#Cc1cc2ccccc2c2[nH]nc(Cl)c12 + Cl | -26.3 | -25.8 |
| C#Cc1cc2ccccc2c2[nH]ncc12 + O[N+](=O)[O-] → C#Cc1cc2c([N+](=O)[O-])cccc2c2[nH]ncc12 + O | -25.5 | -24.1 |
| C#Cc1cc2ccccc2c2[nH]ncc12 + ClCl → C#Cc1c(Cl)c2ccccc2c2[nH]ncc12 + Cl | -27.6 | -27.0 |
| C#Cc1cc2ccccc2cc1OC(F)(F)F + O[N+](=O)[O-] → C#Cc1cc2cc([N+](=O)[O-])ccc2cc1OC(F)(F)F + O | -29.5 | -27.8 |
| C#Cc1cc2ccccc2cc1OC(F)(F)F + C → C#C + Cc1cc2ccccc2cc1OC(F)(F)F | 5.8 | 5.7 |
| C#Cc1cc2ccccc2cc1OC(F)(F)F + ClCl → C#Cc1cc2c(Cl)cccc2cc1OC(F)(F)F + Cl | -28.7 | -28.0 |
| C#Cc1cc2ccccc2cc1OC(F)(F)F + ClCl → C#Cc1cc2cccc(Cl)c2cc1OC(F)(F)F + Cl | -28.7 | -28.0 |
| C#Cc1cc2ccccc2cc1OC(F)(F)F + O[N+](=O)[O-] → C#Cc1cc2ccc([N+](=O)[O-])cc2cc1OC(F)(F)F + O | -29.4 | -27.9 |
| C#Cc1cc2ccccc2cc1OC(F)(F)F + [H][H] → C=Cc1cc2ccccc2cc1OC(F)(F)F | -41.6 | -32.7 |
| C#Cc1ccc(C(=O)O)nc1OCc1cc[nH]c1Cc1cocn1 + C → C#Cc1ccc(C(=O)O)nc1OCc1cc[nH]c1C + Cc1cocn1 | 4.2 | 1.0 |
| C#Cc1ccc(C(=O)O)nc1OCc1cc[nH]c1Cc1cocn1 + CO → C#Cc1ccc(C(=O)OC)nc1OCc1cc[nH]c1Cc1cocn1 + O | -1.9 | -0.7 |
| C#Cc1ccc(C(=O)O)nc1OCc1cc[nH]c1Cc1cocn1 + ClCl → C#Cc1ccc(C(=O)O)nc1OC(Cl)c1cc[nH]c1Cc1cocn1 + Cl | -27.8 | -26.8 |
| C#Cc1ccc(C(=O)O)nc1OCc1cc[nH]c1Cc1cocn1 + ClCl → C#Cc1ccc(C(=O)O)nc1OCc1cc[nH]c1C(Cl)c1cocn1 + Cl | -28.0 | -27.2 |
| C#Cc1ccc(C(=O)O)nc1OCc1cc[nH]c1Cc1cocn1 + ClCl → C#Cc1ccc(C(=O)O)nc1OCc1cc[nH]c1Cc1coc(Cl)n1 + Cl | -24.9 | -24.3 |
| C#Cc1ccc(C(=O)O)nc1OCc1cc[nH]c1Cc1cocn1 + CN → C#Cc1ccc(C(=O)NC)nc1OCc1cc[nH]c1Cc1cocn1 + O | -12.0 | -10.7 |
| C#Cc1ccc(C(=O)O)nc1OCc1cc[nH]c1Cc1cocn1 + [H][H] → C=Cc1ccc(C(=O)O)nc1OCc1cc[nH]c1Cc1cocn1 | -40.6 | -31.5 |
| C#Cc1ccc(C(C)c2ccnnn2)cc1Oc1cnc[nH]1 + [H][H] → C=Cc1ccc(C(C)c2ccnnn2)cc1Oc1cnc[nH]1 | -41.7 | -32.8 |
| C#Cc1ccc(C(C)c2ccnnn2)cc1Oc1cnc[nH]1 + C → C#Cc1ccc(C)cc1Oc1cnc[nH]1 + CCc1ccnnn1 | 2.7 | -1.5 |
| C#Cc1ccc(C(C)c2ccnnn2)cc1Oc1cnc[nH]1 + ClCl → C#Cc1c(Cl)cc(C(C)c2ccnnn2)cc1Oc1cnc[nH]1 + Cl | -28.2 | -27.6 |
| C#Cc1ccc(C(C)c2ccnnn2)cc1Oc1cnc[nH]1 + ClCl → C#Cc1ccc(C(C)c2ccnnn2)c(Cl)c1Oc1cnc[nH]1 + Cl | -27.0 | -26.1 |
| C#Cc1ccc(C(C)c2ccnnn2)cc1Oc1cnc[nH]1 + O[N+](=O)[O-] → C#Cc1ccc(C(C)c2ccnnn2)c([N+](=O)[O-])c1Oc1cnc[nH]1 + O | -24.9 | -22.8 |
| C#Cc1ccc(C(C)c2ccnnn2)cc1Oc1cnc[nH]1 + C → C#Cc1ccc(CC)cc1Oc1cnc[nH]1 + Cc1ccnnn1 | 3.5 | -0.6 |
| C#Cc1ccc(C(C)c2ccnnn2)cc1Oc1cnc[nH]1 + O[N+](=O)[O-] → C#Cc1ccc(C(C)c2cc([N+](=O)[O-])nnn2)cc1Oc1cnc[nH]1 + O | -25.1 | -23.2 |
| C#Cc1ccc(C(C)c2ccnnn2)cc1Oc1cnc[nH]1 + ClCl → C#Cc1ccc(C(CCl)c2ccnnn2)cc1Oc1cnc[nH]1 + Cl | -28.9 | -28.3 |